Proton affinities of CS(=O)(=O)COCS(C)(=O)=O (computed, isolated molecules, 298.15 K, ±0.02 eV)

ion formed: atom, proton affinity (eV)
CS(=O)(=O)COCS(C)(=O)=[OH+]: O, 8.750